# Conformers of COC/N=C/C=C/c1ccc(N)cc1, calculated (gas phase, atoms numbered as in the SMILES, hydrogens last, from a machine-learned potential, ±0.4 kJ/mol)

conformer  shape                                                                                          energy above the lowest (kJ/mol)
1          C1-O2-C3-N4 -82°; O2-C3-N4-C5 -10°; N4-C5-C6-C7 179°; C6-C7-C8-C9 174°; C10-C11-N12-H25 -157°  0.0
2          C1-O2-C3-N4 179°; O2-C3-N4-C5 1°; N4-C5-C6-C7 180°; C6-C7-C8-C9 -178°; C10-C11-N12-H25 157°    0.9
3          C1-O2-C3-N4 68°; O2-C3-N4-C5 128°; N4-C5-C6-C7 -180°; C6-C7-C8-C9 178°; C10-C11-N12-H25 -26°   2.9
4          C1-O2-C3-N4 -65°; O2-C3-N4-C5 130°; N4-C5-C6-C7 179°; C6-C7-C8-C9 -3°; C10-C11-N12-H25 26°     4.0